## Isomers (calculated, isolated molecules, 298.15 K, machine-learned potential, ±1.1 kJ/mol)

### C14H19NO5

| isomer | relative enthalpy (kJ/mol) |
| --- | --- |
| COC(=O)[C@@]1(OCc2cccnc2)[C@H](O)CC[C@@H]1OC | 0.3 |
| COC(=O)[C@@]1(OCc2cccnc2)[C@@H](O)CC[C@H]1OC | 1.9 |
| COC(=O)[C@]1(OCc2cccnc2)[C@@H](OC)CC[C@@H]1O | 2.5 |
| COC(=O)[C@@]1(OCc2cccnc2)[C@@H](OC)CC[C@@H]1O | 0.0 |

### C13H17N

| isomer | relative enthalpy (kJ/mol) |
| --- | --- |
| c1ccc(C[C@@H]2N[C@H]2C2CCC2)cc1 | 0.0 |
| c1ccc(C[C@@H]2N[C@@H]2C2CCC2)cc1 | 2.5 |

### C10H12N6O4S

| isomer | relative enthalpy (kJ/mol) |
| --- | --- |
| C=C[C@@H]([C@H](/N=C/c1nn[nH]n1)Oc1ccoc1)S(N)(=O)=O | 0.3 |
| C=C[C@@H]([C@H](/N=C\c1nn[nH]n1)Oc1ccoc1)S(N)(=O)=O | 15.4 |
| C=C[C@@H]([C@@H](/N=C\c1nn[nH]n1)Oc1ccoc1)S(N)(=O)=O | 12.2 |
| C=C[C@@H]([C@@H](/N=C/c1nn[nH]n1)Oc1ccoc1)S(N)(=O)=O | 0.0 |

### C6H7BF2O3

| isomer | relative enthalpy (kJ/mol) |
| --- | --- |
| C=C/C=C(/B(O)O)C(=O)C(F)F | 21.7 |
| C=C/C=C(\B(O)O)C(=O)C(F)F | 0.0 |